Bonds broken and formed, computed (isolated molecules, 298.15 K, bond dissociation enthalpies in kJ/mol, machine-learned potential, ±1.8 kJ/mol)

COCNCC#N + hydrogen, [H][H] → CNCOC + hydrogen cyanide, C#N
Broken: C-C in COCNCC#N 472.0, H-H in hydrogen, [H][H] 435.4
Formed: C-H in CNCOC 393.6, C-H in hydrogen cyanide, C#N 528.3
ΔH = 907.4 - 921.9 = -14.5 kJ/mol